**Acidities of CC(O)CCl, calculated (gas phase, 298.15 K, ±0.4 kcal/mol)**

ion formed	atom	deprotonation enthalpy (kcal/mol)
CC([O-])CCl	O	366.1